Computed proton affinities (gas phase, 298.15 K, ±2 kJ/mol)

C=C(C)CSC

ion formed: atom, proton affinity (kJ/mol)
C=C(C)C[SH+]C: S, 845.6

O=C(CCc1ccccc1)Nc1ccccc1

[OH+]=C(CCc1ccccc1)Nc1ccccc1: O, 917.1

COCOC(=O)C(O)S(C)(=O)=O

C[OH+]COC(=O)C(O)S(C)(=O)=O: O, 832.9
COCOC(=O)C(O)S(C)(=O)=[OH+]: O, 832.3
COCOC(=[OH+])C(O)S(C)(=O)=O: O, 823.9

CN(C)c1cscc1CO

C[NH+](C)c1cscc1CO: N, 965.2